Computed effects of one substituent (gas phase, 298.15 K, from a machine-learned potential, ±0.5 kcal/mol)

**Bond dissociation enthalpy**

| substituent | molecule | product | bond dissociation enthalpy (kcal/mol) |
| --- | --- | --- | --- |
| H | COCc1ccc(C(F)(F)F)cc1 | CO[CH]c1ccc(C(F)(F)F)cc1 + [H] | 82.4 |
| cyclobutyl | FC(F)(F)c1ccc(COCC2CCC2)cc1 | FC(F)(F)c1ccc([CH]OCC2CCC2)cc1 + [H] | 82.8 |
| ethynyl | C#CCOCc1ccc(C(F)(F)F)cc1 | C#CCO[CH]c1ccc(C(F)(F)F)cc1 + [H] | 83.8 |
| 2-oxopropyl | CC(=O)CCOCc1ccc(C(F)(F)F)cc1 | CC(=O)CCO[CH]c1ccc(C(F)(F)F)cc1 + [H] | 84.0 |
| cyanomethyl | N#CCCOCc1ccc(C(F)(F)F)cc1 | N#CCCO[CH]c1ccc(C(F)(F)F)cc1 + [H] | 84.5 |
| chloro | FC(F)(F)c1ccc(COCCl)cc1 | FC(F)(F)c1ccc([CH]OCCl)cc1 + [H] | 85.1 |

**Proton affinity**

| substituent | molecule | product | proton affinity (kcal/mol) |
| --- | --- | --- | --- |
| nitro | O=[N+]([O-])NC(=S)NC1CO1 | O=[N+]([O-])NC(=[SH+])NC1CO1 | 202.1 |
| carboxy | O=C(O)NC(=S)NC1CO1 | O=C(O)NC(=[SH+])NC1CO1 | 208.8 |
| hydroxy | ONC(=S)NC1CO1 | ONC(=[SH+])NC1CO1 | 213.1 |
| H | NC(=S)NC1CO1 | NC(=[SH+])NC1CO1 | 216.5 |
| 4-fluorophenyl | Fc1ccc(NC(=S)NC2CO2)cc1 | Fc1ccc(NC(=[SH+])NC2CO2)cc1 | 221.0 |
| cyclopropyl | S=C(NC1CC1)NC1CO1 | [SH+]=C(NC1CC1)NC1CO1 | 222.1 |
| cyclobutyl | S=C(NC1CCC1)NC1CO1 | [SH+]=C(NC1CCC1)NC1CO1 | 222.3 |